Conformers of O=C[C@H]1CCSC[C@@H]2OCC[C@H]12 (computed, isolated molecules, atoms numbered as in the SMILES, hydrogens last, machine-learned potential, ±0.4 kJ/mol):

conformer	shape	ΔE (kJ/mol)
1	O1-C2-C3-C4 117°	0.0
2	O1-C2-C3-C4 120°	3.6
3	O1-C2-C3-C4 -108°	5.3
4	O1-C2-C3-C4 -118°	9.9
5	O1-C2-C3-C4 -114°	12.0